## Computed proton affinities (gas phase, 298.15 K, machine-learned potential, ±2 kJ/mol)

### Nc1cc2cccc(CO)c2[nH]1

| ion formed | atom | proton affinity (kJ/mol) |
| --- | --- | --- |
| [NH3+]c1cc2cccc(CO)c2[nH]1 | N | 869 |

### Nc1cc2cccc(Cl)c2[nH]1

| ion formed | atom | proton affinity (kJ/mol) |
| --- | --- | --- |
| [NH3+]c1cc2cccc(Cl)c2[nH]1 | N | 846 |

### Nc1cc2cccc(F)c2[nH]1

| ion formed | atom | proton affinity (kJ/mol) |
| --- | --- | --- |
| [NH3+]c1cc2cccc(F)c2[nH]1 | N | 844 |

### Nc1cc2cccc(N)c2[nH]1

| ion formed | atom | proton affinity (kJ/mol) |
| --- | --- | --- |
| Nc1cc2cccc([NH3+])c2[nH]1 | N | 897 |
| Nc1cccc2cc([NH3+])[nH]c12 | N | 866 |

### Nc1cc2cccc([N+](=O)[O-])c2[nH]1

| ion formed | atom | proton affinity (kJ/mol) |
| --- | --- | --- |
| [NH3+]c1cc2cccc([N+](=O)[O-])c2[nH]1 | N | 833 |

### Nc1cc2ccccc2[nH]1

| ion formed | atom | proton affinity (kJ/mol) |
| --- | --- | --- |
| [NH3+]c1cc2ccccc2[nH]1 | N | 856 |

### Nc1cccc2cc(C(=O)O)[nH]c12

| ion formed | atom | proton affinity (kJ/mol) |
| --- | --- | --- |
| [NH3+]c1cccc2cc(C(=O)O)[nH]c12 | N | 871 |
| Nc1cccc2cc(C(O)=[OH+])[nH]c12 | O | 849 |

### Nc1cccc2cc(C=O)[nH]c12

| ion formed | atom | proton affinity (kJ/mol) |
| --- | --- | --- |
| Nc1cccc2cc(C=[OH+])[nH]c12 | O | 883 |
| [NH3+]c1cccc2cc(C=O)[nH]c12 | N | 866 |

### Nc1cccc2cc(CO)[nH]c12

| ion formed | atom | proton affinity (kJ/mol) |
| --- | --- | --- |
| [NH3+]c1cccc2cc(CO)[nH]c12 | N | 893 |

### Nc1cccc2cc(Cl)[nH]c12

| ion formed | atom | proton affinity (kJ/mol) |
| --- | --- | --- |
| [NH3+]c1cccc2cc(Cl)[nH]c12 | N | 871 |

### Nc1cccc2cc(F)[nH]c12

| ion formed | atom | proton affinity (kJ/mol) |
| --- | --- | --- |
| [NH3+]c1cccc2cc(F)[nH]c12 | N | 869 |

### Nc1cccc2cc(O)[nH]c12

| ion formed | atom | proton affinity (kJ/mol) |
| --- | --- | --- |
| [NH3+]c1cccc2cc(O)[nH]c12 | N | 888 |
| Nc1cccc2cc([OH2+])[nH]c12 | O | 720 |